# Calculated proton affinities (isolated molecules, 298.15 K, machine-learned potential, ±0.02 eV)

## c1csc(-c2ccncc2)c1

| ion formed | atom | proton affinity (eV) |
| --- | --- | --- |
| c1csc(-c2cc[nH+]cc2)c1 | N | 9.954 |

## Brc1ccncn1

| ion formed | atom | proton affinity (eV) |
| --- | --- | --- |
| Brc1cc[nH+]cn1 | N | 9.090 |
| Brc1ccnc[nH+]1 | N | 8.985 |

## C#CCc1ccnc(C(=C)C)n1

| ion formed | atom | proton affinity (eV) |
| --- | --- | --- |
| C#CCc1ccnc(C(=C)C)[nH+]1 | N | 9.746 |
| C#CCc1cc[nH+]c(C(=C)C)n1 | N | 9.671 |

## C#CCc1ccnc([N+](=O)[O-])n1

| ion formed | atom | proton affinity (eV) |
| --- | --- | --- |
| C#CCc1ccnc([N+](=O)[O-])[nH+]1 | N | 8.941 |
| C#CCc1cc[nH+]c([N+](=O)[O-])n1 | N | 8.873 |

## C#CCc1nccc(C(N)=O)n1

| ion formed | atom | proton affinity (eV) |
| --- | --- | --- |
| C#CCc1nccc(C(N)=O)[nH+]1 | N | 9.461 |
| C#CCc1nc(C(N)=O)cc[nH+]1 | N | 9.452 |
| C#CCc1nccc(C(N)=[OH+])n1 | O | 9.071 |

## C#Cc1ccnc(-c2ccc(C#N)cc2)n1

| ion formed | atom | proton affinity (eV) |
| --- | --- | --- |
| C#Cc1ccnc(-c2ccc(C#N)cc2)[nH+]1 | N | 9.240 |
| C#Cc1cc[nH+]c(-c2ccc(C#N)cc2)n1 | N | 9.224 |
| C#Cc1ccnc(-c2ccc(C#[NH+])cc2)n1 | N | 8.589 |

## C#Cc1ccnc(-c2ccco2)n1

| ion formed | atom | proton affinity (eV) |
| --- | --- | --- |
| C#Cc1ccnc(-c2ccco2)[nH+]1 | N | 9.732 |
| C#Cc1cc[nH+]c(-c2ccco2)n1 | N | 9.727 |

## C#Cc1ccnc(Br)n1

| ion formed | atom | proton affinity (eV) |
| --- | --- | --- |
| C#Cc1ccnc(Br)[nH+]1 | N | 9.131 |
| C#Cc1cc[nH+]c(Br)n1 | N | 9.131 |